Calculated reaction energies (gas phase, 298.15 K, ±0.7 kcal/mol)

reaction	type	ΔH (kcal/mol)	ΔG (kcal/mol)
NCCOC(=O)C(N)C(N)=O + C (methane) ⇌ CC(=O)OCCN + NCC(N)=O	exchange of groups with methane	5.2	1.1
NCCOC(=O)C(N)C(N)=O + ClCl (chlorine) ⇌ NCC(Cl)OC(=O)C(N)C(N)=O + Cl (hydrogen chloride)	chlorination of a saturated carbon	-30.4	-29.7
NCCOC(=O)C(N)C(N)=O + ClCl (chlorine) ⇌ NCCOC(=O)C(N)(Cl)C(N)=O + Cl (hydrogen chloride)	chlorination of a saturated carbon	-26.9	-25.9
NCCOC(=O)C(N)C(N)=O + O (water) ⇌ N (ammonia) + NCCOC(=O)C(N)C(=O)O	hydrolysis of the C(=O)-N bond	3.5	3.7
NCCOC(=O)C(N)C(N)=O + O (water) ⇌ NC(=O)C(N)C(=O)O + NCCO (ethanolamine)	hydrolysis of the C(=O)-O bond	1.2	0.2
NCCOC(=O)C(N)C(N)=O + C (methane) ⇌ CC(N)=O (acetamide) + NCCOC(=O)CN	exchange of groups with methane	6.9	1.9